Geometry (computed, gas phase, Å, at the energy minimum):

33
C9H13BN6O4
H -2.114 2.864 0.391
C -1.141 2.558 0.772
H -3.067 -2.013 -0.919
H -1.478 -1.625 -2.855
O 1.861 0.682 -2.240
H -0.360 -0.826 3.192
O -0.422 -4.529 0.034
H -0.264 2.478 -1.168
H -0.604 3.448 1.099
N -0.799 0.063 -1.954
H -1.317 1.932 1.649
C 1.260 0.775 1.459
N 0.167 -3.530 -0.342
C -0.348 1.818 -0.301
C -2.108 -0.144 -0.131
N -0.361 -2.443 1.789
N -1.580 -1.021 -2.059
H 2.316 0.716 1.716
H -2.574 0.043 0.819
H 4.005 0.582 -1.204
H 0.727 1.250 2.282
N 0.730 -0.584 1.377
N 0.952 -1.346 0.297
O 0.656 -3.357 -1.448
C 0.270 -2.431 0.605
B 2.132 0.977 -0.953
C 1.108 1.538 0.145
O 3.430 0.927 -0.518
H 0.917 0.505 -2.401
C -1.098 0.602 -0.774
H 1.532 2.524 0.377
C -2.381 -1.188 -0.989
C -0.048 -1.246 2.252
SMILES: C[C@H](c1cc[nH]n1)[C@@H](Cn1cnc([N+](=O)[O-])n1)B(O)O

33
C14H16BrNO
H -4.232 1.823 0.284
H -0.563 -0.617 -1.636
C 2.847 -1.229 1.286
C -1.116 0.318 0.204
H 3.204 -1.403 2.290
H -2.743 0.521 -1.181
H -2.456 3.105 -0.856
H -0.991 0.141 1.278
H 0.613 1.633 0.154
C 5.178 -1.192 0.549
C -0.453 -0.833 -0.568
Br 4.537 -0.674 -2.463
C 3.319 -0.866 -1.044
C -2.378 2.904 0.221
H -2.721 3.784 0.760
H -2.146 -2.198 -0.625
H -1.103 -2.404 0.783
H -0.504 1.822 -1.210
H -3.146 -0.452 0.228
H 1.625 -0.598 -2.317
C -0.439 1.646 -0.125
H -0.578 -2.982 -0.798
C -1.113 -2.184 -0.286
C 1.028 -0.915 -0.277
C -2.609 0.440 -0.096
C 1.492 -1.144 1.022
C 1.958 -0.777 -1.304
N 6.300 -1.281 0.823
C 3.781 -1.092 0.253
H -3.172 1.548 1.665
C -3.192 1.676 0.581
H 0.789 -1.253 1.836
O -1.016 2.732 0.570
SMILES: C[C@H](c1ccc(C#N)c(Br)c1)[C@@H]1CCCOC1

38
C16H19ClFN
H 2.841 -3.019 -2.781
H 1.217 -3.179 -0.651
H -1.468 -0.578 2.612
C 0.353 -0.341 -0.068
H -1.712 -0.240 0.306
C 1.859 -2.564 -2.668
C -0.795 1.168 1.558
C -0.357 2.484 1.702
C -0.236 3.060 2.958
N -0.343 3.397 6.445
H -1.131 -2.531 -0.288
H -2.146 2.054 -0.613
H 2.351 -1.828 -0.712
H 0.107 4.080 3.063
H -1.257 0.436 4.853
C -0.438 2.916 5.396
C 1.768 -1.170 -3.278
C -1.115 0.442 2.708
H -1.555 0.914 -1.820
C 0.321 -1.284 -1.283
H -1.854 -1.461 -1.503
H -0.948 -2.873 -2.009
H 1.705 -1.143 -4.364
H 0.543 -0.952 0.816
H 2.632 -0.580 -2.967
H 0.601 0.518 -2.544
C -0.557 2.321 4.097
C -0.989 -2.076 -1.270
H 1.126 -3.228 -3.130
F -0.572 -0.790 -3.485
C -1.001 1.003 3.970
C 0.526 -0.560 -2.648
H -0.102 3.067 0.830
C 1.497 -2.288 -1.212
C -1.288 1.455 -0.914
H -0.470 2.132 -1.155
Cl 1.796 0.743 -0.159
C -0.909 0.495 0.208
SMILES: C[C@H](c1ccc(C#N)cc1)[C@H](Cl)[C@]1(C)CCC[C@H]1F

36
C16H14N4O2
N -4.280 2.054 1.251
C 1.154 -5.036 -1.829
C 2.221 1.166 -1.189
N -3.346 1.327 1.636
C -2.272 1.415 0.758
C 1.924 -1.981 -0.129
C 0.289 -1.431 -1.769
H 0.025 -0.893 1.650
H -1.632 -0.700 2.200
O -3.892 2.728 0.016
H 2.297 2.215 -0.906
C -1.799 2.614 -1.286
C -2.651 2.298 -0.237
O 1.003 1.186 2.873
H 1.611 0.447 0.714
H -0.341 -3.134 -2.940
H -0.141 -0.132 3.997
C -0.561 1.990 -1.256
H -0.986 1.333 3.463
H 1.950 1.107 -2.243
N 1.136 -6.146 -2.154
C -1.030 0.774 0.796
C 1.134 -3.640 -1.464
N 1.943 -3.268 -0.467
H -2.075 3.302 -2.071
H 2.581 -1.698 0.686
C 1.123 -1.012 -0.738
C 0.292 -2.766 -2.146
C -0.724 -0.157 1.936
C -0.248 0.580 3.176
C 1.213 0.433 -0.301
H 0.135 2.220 -2.049
H 3.202 0.708 -1.079
H 1.264 1.735 3.614
H -0.364 -0.726 -2.266
C -0.157 1.086 -0.248
SMILES: C[C@H](c1ccc(C#N)nc1)c1ccc2onnc2c1CCO

47
C19H28
H -0.633 -5.034 0.135
H -1.068 1.970 1.289
C -0.521 2.703 0.700
H -0.953 3.414 -2.704
H 0.798 -5.825 0.810
C -0.834 3.689 -1.650
C 1.068 2.384 -0.783
C 0.391 4.591 -1.493
H 1.470 -2.572 -1.008
H -3.055 1.683 -0.206
H -3.082 2.196 -1.887
C 2.131 -3.574 1.613
H 2.517 -4.487 2.068
C 1.015 2.547 0.753
H 2.487 4.009 -1.152
C 1.559 3.604 -1.557
C -0.085 -4.037 2.624
C -1.372 -0.529 0.567
H -2.193 0.015 1.015
H 1.336 1.655 1.288
H -1.396 -1.990 2.118
H 0.675 -0.548 -2.104
C -1.250 1.189 -1.316
H 1.533 1.459 -1.118
H 0.953 -4.753 -0.584
H 0.446 5.370 -2.253
C 0.426 -4.904 0.358
H 2.304 -2.747 2.302
C 0.226 -0.851 -1.166
C -2.761 1.399 -1.218
C 0.675 -2.005 -0.542
H -0.885 3.697 0.960
H -3.299 0.490 -1.483
H 0.041 -3.236 3.352
C -0.802 -0.078 -0.621
H -0.993 1.071 -2.374
H 1.563 3.407 1.141
C -0.501 2.438 -0.831
C 0.636 -3.725 1.314
H 1.743 3.329 -2.598
H -1.759 4.165 -1.323
C -0.918 -1.686 1.198
H -1.151 -4.198 2.466
H 0.331 -4.949 3.054
C 0.117 -2.448 0.662
H 0.370 5.085 -0.519
H 2.703 -3.382 0.706
SMILES: C[C@H](c1ccc(C(C)(C)C)cc1)[C@]12CCC[C@H]1CC2